# Acidities (calculated, gas phase, 298.15 K, ±2 kJ/mol)

## COc1oc(N(C)C)cc1OC(C)=O

ion formed,atom,deprotonation enthalpy (kJ/mol)
[CH2-]C(=O)Oc1cc(N(C)C)oc1OC,C,1524.6

## COc1oc(NC(C)=O)cc1C(=O)O

ion formed,atom,deprotonation enthalpy (kJ/mol)
COc1oc([N-]C(C)=O)cc1C(=O)O,N,1405.4
COc1oc(NC(C)=O)cc1C(=O)[O-],O,1407.6
[CH2-]C(=O)Nc1cc(C(=O)O)c(OC)o1,C,1518.4